Computed geometry (gas phase, Å, at the energy minimum)

14
C4H7ClOS
H 2.669 -1.368 0.769
H 1.118 -1.989 1.390
C -1.700 0.903 -0.101
Cl -3.163 0.007 -0.644
C 1.865 -1.205 1.483
H 1.485 0.044 -1.172
H 2.276 -1.208 2.489
C 0.694 0.268 -0.467
C -0.528 0.534 -0.945
S 1.124 0.420 1.221
H -1.653 0.422 -2.469
H -1.523 0.652 0.938
O -0.716 0.564 -2.293
H -1.947 1.957 -0.199
SMILES: CS/C=C(/O)CCl

14
C4H7BrOS
S -1.492 -0.199 -1.338
H 0.657 0.571 1.888
H -2.162 -0.830 0.892
H 2.536 0.056 -1.014
O 1.682 0.397 -1.309
H -0.965 1.448 0.332
H -0.403 1.885 -1.289
C 0.906 0.602 -0.226
C -1.657 -1.319 0.060
C -0.467 1.077 -0.562
C 1.290 0.394 1.037
Br 3.022 -0.237 1.430
H -2.261 -2.156 -0.280
H -0.685 -1.688 0.380
SMILES: CSC/C(O)=C/Br

25
C7H14F2OSi
O 1.486 2.361 -1.357
H -2.282 -1.906 0.607
H 1.844 1.967 -2.158
F -1.827 2.429 -0.306
H 0.371 -2.450 2.098
C -0.759 3.015 0.297
C 0.268 -2.834 -1.135
H -0.408 3.818 -0.347
C 0.292 1.980 0.614
Si 0.016 -1.320 -0.072
H -0.162 1.221 1.245
C 0.826 -1.598 1.591
H 1.890 -1.806 1.472
F -1.212 3.563 1.457
H 1.329 -3.039 -1.286
C 0.877 1.378 -0.624
H -0.180 -3.715 -0.673
H -2.024 -0.173 0.803
H -0.192 -2.704 -2.116
H 0.729 -0.733 2.250
C -1.814 -1.027 0.159
H 1.080 2.479 1.180
H 1.324 -0.157 -1.921
H -2.298 -0.837 -0.799
C 0.829 0.090 -0.982
SMILES: C[Si](C)(C)/C=C(/O)CC(F)F

25
C7H14F2OSi
H 1.031 -2.808 1.700
O 0.311 1.413 1.084
H -1.917 -2.068 2.268
H -0.363 -3.012 -1.606
H -2.758 -0.910 1.234
H 1.874 -2.093 0.325
H -0.420 3.313 -0.699
C -1.088 -2.829 -0.812
Si -0.520 -1.455 0.320
H -1.217 -3.761 -0.259
C 1.627 3.030 -1.117
H 0.769 2.243 1.241
C -1.788 -1.172 1.660
H 2.364 2.299 -1.446
F 1.706 4.115 -1.923
H -0.544 0.046 -1.788
H -2.043 -2.585 -1.279
C 0.061 1.268 -0.254
C -0.328 0.078 -0.726
C 1.120 -1.908 1.090
H 1.477 -1.099 1.728
H -1.476 -0.357 2.313
F 1.997 3.448 0.137
C 0.213 2.510 -1.085
H -0.086 2.296 -2.108
SMILES: C[Si](C)(C)/C=C(\O)CC(F)F